## Conformers of CN[C@@](C)(c1ncccn1)[C@](CO)(C(C)=O)[C@@H]1CCC[C@@H]1N (calculated, gas phase, atoms numbered as in the SMILES, hydrogens last, from a machine-learned potential, ±0.4 kJ/mol)

conformer  shape                                                                                                                                                              relative energy (kJ/mol)
1          C1-N2-C3-C4 -47°; N2-C3-C5-N6 -158°; N2-C3-C11-C12 70°; C3-C11-C12-O13 -51°; C11-C12-O13-H35 16°; hydrogen bond O13-H···N2 1.82 Å                                  0.00
2          C1-N2-C3-C4 -52°; N2-C3-C5-N6 40°; N2-C3-C11-C12 63°; C3-C11-C12-O13 -56°; C11-C12-O13-H35 30°; hydrogen bond O13-H···N2 1.79 Å; hydrogen bond N22-H···O16 1.96 Å  14.61
3          C1-N2-C3-C4 -41°; N2-C3-C5-N6 26°; N2-C3-C11-C12 -42°; C3-C11-C12-O13 82°; C11-C12-O13-H35 -48°; hydrogen bond N2-H···N6 2.14 Å; hydrogen bond O13-H···N2 2.01 Å   18.54
4          C1-N2-C3-C4 -45°; N2-C3-C5-N6 -165°; N2-C3-C11-C12 178°; C3-C11-C12-O13 75°; C11-C12-O13-H35 -79°; hydrogen bond O13-H···N6 1.94 Å                                 28.80